Bond dissociation enthalpies (computed, gas phase, 298.15 K, some bonds left out, from a machine-learned potential, ±0.5 kcal/mol)

**C#Cc1nc(S)cs1**

bond: radicals formed | bond dissociation enthalpy (kcal/mol)
C-H: [C]#Cc1nc(S)cs1 + [H] | 129.6
C-H: C#Cc1nc(S)[c]s1 + [H] | 119.1
C-S: C#Cc1n[c]cs1 + [SH] | 89.5
S-H: C#Cc1nc([S])cs1 + [H] | 80.8

**C#Cc1nc([N+](=O)[O-])cs1**

C-C: [C]#C + O=[N+]([O-])c1cs[c]n1 | 137.5
C-H: [C]#Cc1nc([N+](=O)[O-])cs1 + [H] | 132.8
C-H: C#Cc1nc([N+](=O)[O-])[c]s1 + [H] | 120.7
C-N: C#Cc1n[c]cs1 + O=[N+][O-] | 70.2